**Tautomeric equilibria, calculated (isolated molecules, 298.15 K, from a machine-learned potential, ±2 kJ/mol)**

tautomer A	tautomer B	ΔH (A to B) (kJ/mol)	ΔG (A to B) (kJ/mol)
COC(N)C(=O)NCc1ccncc1	COC(=N)C(O)NCc1ccncc1	57	56
COC(N)C(=O)NCc1ccncc1	COC(N)C(O)=NCc1ccncc1	55	52
COC(N)C(=O)NCc1ccncc1	COC(N)=C(O)NCc1ccncc1	115	111
COCC(N)C(=O)NCN(C)C	COCC(N)=C(O)NCN(C)C	93	93
COCC(N)C(=O)NCN(C)C	COC=C(N)C(O)NCN(C)C	95	96
COCC(N)C(=O)NCN(C)C	COCC(N)C(O)=NCN(C)C	53	54
COCC(N)C(=O)NCN(C)C	COCC(=N)C(O)NCN(C)C	92	94
COCC(N)C(=O)NCP(C)C	COCC(N)=C(O)NCP(C)C	107	105
COCC(N)C(=O)NCP(C)C	COC=C(N)C(O)NCP(C)C	112	109
COCC(N)C(=O)NCP(C)C	COCC(N)C(O)=NCP(C)C	57	56
COCC(N)C(=O)NCP(C)C	COCC(=N)C(O)NCP(C)C	99	96
COCC(N)C(=O)NCc1ccc(Cl)cc1	COCC(=N)C(O)NCc1ccc(Cl)cc1	93	92
COCC(N)C(=O)NCc1ccc(Cl)cc1	COCC(N)C(O)=NCc1ccc(Cl)cc1	57	55
COCC(N)C(=O)NCc1ccc(Cl)cc1	COCC(N)=C(O)NCc1ccc(Cl)cc1	108	106
COCC(N)C(=O)NCc1ccc(Cl)cc1	COC=C(N)C(O)NCc1ccc(Cl)cc1	103	102
COCNC(=O)C(N)C#N	COCNC(O)C(=N)C#N	99	102
COCNC(=O)C(N)C#N	COCN=C(O)C(N)C#N	54	55
COCNC(=O)C(N)C#N	COCNC(O)=C(N)C#N	46	46
COCNC(=O)C(N)C(=O)O	COCNC(=O)C(N)=C(O)O	45	44
COCNC(=O)C(N)C(=O)O	COCNC(O)=C(N)C(=O)O	47	47
COCNC(=O)C(N)C(=O)O	COCN=C(O)C(N)=C(O)O	96	98
COCNC(=O)C(N)C(=O)O	COCNC(=O)C(=N)C(O)O	100	97
COCNC(=O)C(N)C(=O)OC	COCNC(=O)C(=N)C(O)OC	93	95
COCNC(=O)C(N)C(=O)OC	COCN=C(O)C(N)=C(O)OC	94	96
COCNC(=O)C(N)C(=O)OC	COCNC(O)=C(N)C(=O)OC	32	34
COCNC(=O)C(N)C(=O)OC	COCNC(=O)C(N)=C(O)OC	36	39
COCNC(=O)C(N)C(C)(C)C	COCNC(O)=C(N)C(C)(C)C	117	115
COCNC(=O)C(N)C(C)(C)C	COCNC(O)C(=N)C(C)(C)C	91	92
COCNC(=O)C(N)C(C)(C)C	COCN=C(O)C(N)C(C)(C)C	55	56
COCNC(=O)C(N)C(C)=O	COCNC(O)=C(N)C(C)=O	47	51
COCNC(=O)C(N)C(C)=O	COCNC(=O)C(=N)C(C)O	36	40
COCNC(=O)C(N)C(C)=O	COCN=C(O)C(=N)C(C)O	82	84
COCNC(=O)C(N)C(C)=O	C=C(O)C(N)C(O)=NCOC	101	107
COCNC(=O)C(N)C(C)C	COCNC(O)C(=N)C(C)C	94	94
COCNC(=O)C(N)C(C)C	COCNC(O)=C(N)C(C)C	109	108
COCNC(=O)C(N)C(C)C	COCN=C(O)C(N)C(C)C	63	63
COCNC(=O)C(N)C(C)C	COCNC(O)C(N)=C(C)C	106	103
COCNC(=O)C(N)C=O	COCN=C(O)C(N)C=O	59	59
COCNC(=O)C(N)C=O	COCNC(O)C(=N)C=O	102	102
COCNC(=O)C(N)C=O	COCNC(O)=C(N)C=O	42	45
COCNC(=O)C(N)C=O	COCN=C(O)C(=N)CO	68	67
COCNC(=O)C(N)F	COCNC(O)=C(N)F	123	123
COCNC(=O)C(N)F	COCN=C(O)C(N)F	48	51
COCNC(=O)C(N)F	COCNC(O)C(=N)F	76	80